Calculated forces (±0.009 eV/Å), one bond to hydrogen stretched or pressed. Atoms in the order of the SMILES, hydrogens last

molecule                         bond     relaxed length (Å)  length (Å)  force on H, away from its neighbour (eV/Å)  energy above the relaxed shape (eV)
C#CCC(=O)OCc1ccc(OC)cc1          C10–H22  1.08                1.18        -2.84                                       0.17
O=C(O)[C@H]1CCC=C[C@@H]1c1cccs1  C6–H19   1.09                1.31        -3.75                                       0.50